Tautomeric equilibria (computed, isolated molecules, 298.15 K, machine-learned potential, ±1.4 kJ/mol):

tautomer A	tautomer B	ΔH (A to B) (kJ/mol)	ΔG (A to B) (kJ/mol)
NC(=O)CC(N)O	NC(O)=CC(N)O	93	94
NC(=O)CC(N)O	N=C(O)CC(N)O	55	57
NC(=O)CC(O)F	N=C(O)CC(O)F	59	60
NC(=O)CC(O)F	NC(O)=CC(O)F	96	95
O=C(O)C(O)CS	OC(O)=C(O)CS	95	90
O=C(O)C(O)CS	OC(O)C(O)C=S	109	107
O=C(O)C(O)CS	O=C(CS)C(O)O	66	59
O=C(O)C(O)CS	OC(=CS)C(O)O	104	101
O=C(O)CC(O)CS	OC(O)=CC(O)CS	88	89
O=C(O)CC(O)O	OC(O)=CC(O)O	94	93
O=C(O)CCC(O)CO	OCC(O)CC=C(O)O	101	100
O=CCC(O)C(F)(F)F	OC=CC(O)C(F)(F)F	32	33
O=CCC(O)C(F)F	OC=CC(O)C(F)F	31	32